## Isomers, computed (gas phase, 298.15 K)

### C6H10OS2 (±0.4 kcal/mol)

isomer	ΔH relative to the lowest isomer listed (kcal/mol)
CS[C@H]1CC[C@@H](C=O)S1	0.0
C1CS[C@H]2SCO[C@H]2C1	1.9
C1C[C@@H]2SCOC[C@H]2S1	2.6

### C6H12N2O (±0.19 kcal/mol)

isomer	ΔH relative to the lowest isomer listed (kcal/mol)
NC(=O)[C@H]1CC[C@@H](N)C1	0.0
NC(=O)[C@H]1CC[C@H](N)C1	1.8

### C15H14FNOS (±0.3 kcal/mol)

isomer	ΔH relative to the lowest isomer listed (kcal/mol)
O=C(c1snc2ccccc12)[C@H]1C[C@H]2CCC[C@]21F	0.0
O=C(c1snc2ccccc12)[C@H]1C[C@@H]2CCC[C@@]21F	1.3
O=C(c1snc2ccccc12)[C@H]1C[C@@H]2CCC[C@]21F	21.9
O=C(c1snc2ccccc12)[C@H]1C[C@H]2CCC[C@@]21F	22.2

### C18H22ClFN2S (±0.3 kcal/mol)

isomer	ΔH relative to the lowest isomer listed (kcal/mol)
C[C@H]1CC[C@H](Sc2cccc(CC[C@@H](Cl)c3cc(F)[nH]n3)c2)C1	0.0
C[C@H]1CC[C@H](Sc2cccc(CC[C@H](Cl)c3cc(F)[nH]n3)c2)C1	0.8
C[C@H]1CC[C@@H](Sc2cccc(CC[C@H](Cl)c3cc(F)[nH]n3)c2)C1	0.9
C[C@H]1CC[C@@H](Sc2cccc(CC[C@@H](Cl)c3cc(F)[nH]n3)c2)C1	1.0

### C4H6N2O (±0.17 kcal/mol)

isomer	ΔH relative to the lowest isomer listed (kcal/mol)
N=C/C=C/C(N)=O	0.0
N=C/C=C\C(N)=O	1.0

### C8H6F3NOS (±0.6 kcal/mol)

isomer	ΔH relative to the lowest isomer listed (kcal/mol)
O=C1N[C@H](C(F)(F)F)[C@H]1c1cccs1	0.0
N#C[C@H](COC(F)(F)F)c1cccs1	5.1
N#C[C@](O)(CC(F)(F)F)c1cccs1	5.7
O=C(Cc1cccs1)/N=C/C(F)(F)F	10.0
CCOc1cc(C#N)sc1C(F)(F)F	14.2
FC(F)(F)O/N=C/C=C/c1cccs1	39.1

### C5H11NO2S (±0.4 kcal/mol)

isomer	ΔH relative to the lowest isomer listed (kcal/mol)
CO/C(CSC)=N/CO	0.0
CO/C(CO)=N/CSC	3.4
COC/C(=N\CS)OC	12.8

### C10H17NO3 (±0.2 kcal/mol)

isomer	ΔH relative to the lowest isomer listed (kcal/mol)
O=[N+]([O-])[C@H]1CCCC[C@H]2CCO[C@@H]2C1	0.0
O=[N+]([O-])[C@H]1CCCC[C@H]2CCO[C@H]2C1	0.1
O=[N+]([O-])[C@H]1CCCC[C@@H]2CCO[C@H]2C1	0.3
O=[N+]([O-])[C@H]1CCCC[C@@H]2CCO[C@@H]2C1	0.3